Computed reaction energies (gas phase, 298.15 K, ±2 kJ/mol):

| reaction | ΔH (kJ/mol) | Gibbs energy of reaction (kJ/mol) | log10 K |
| --- | --- | --- | --- |
| O=NC(Cl)C[N+](=O)[O-] + chlorine (ClCl) -> O=NC(Cl)(Cl)C[N+](=O)[O-] + hydrogen chloride (Cl) | -104 | -101 | 17.7 |
| O=NC(Cl)C[N+](=O)[O-] + 3 hydrogen ([H][H]) -> NCC(Cl)N=O + 2 water (O) | -452 | -441 | 77.2 |
| FC(F)C1CNOC1 + chlorine (ClCl) -> FC(F)C1CONC1Cl + hydrogen chloride (Cl) | -126 | -124 | 21.7 |
| FC(F)C1CNOC1 + methane (C) -> CC1CNOC1 + FCF | 37 | 30 | -5.3 |